Electron affinities of radicals, computed (isolated molecules, 298.15 K, machine-learned potential, ±1.9 kJ/mol):

radical,anion,electron affinity (kJ/mol)
[NH]Cc1nc(N)co1,[NH-]Cc1nc(N)co1,103.0
CC(=O)OCC#CC[NH],CC(=O)OCC#CC[NH-],109.0
[NH]c1coc(CN)n1,[NH-]c1coc(CN)n1,131.3
[CH2]C(=O)OCC#CCN,[CH2-]C(=O)OCC#CCN,186.0
[NH]C(=O)N[N+](=O)[O-],[NH-]C(=O)N[N+](=O)[O-],357.4